## Geometry and vibrations (calculated, gas phase, Å, at the energy minimum)

### C#CCC[C@@H](Br)c1ccc(OC)cc1, C12H13BrO

Harmonic vibrations (cm^-1): 28, 34, 61, 82, 98, 138, 157, 176, 225, 255, 274, 291, 338, 354, 413, 429, 460, 534, 542, 568, 640, 644, 652, 678, 736, 761, 822, 825, 846, 853, 882, 949, 979, 1018, 1029, 1042, 1082, 1096, 1130, 1183, 1190, 1195, 1201, 1214, 1230, 1264, 1290, 1329, 1340, 1362, 1366, 1396, 1458, 1480, 1480, 1490, 1507, 1518, 1555, 1630, 1663, 2173, 3023, 3051, 3058, 3092, 3094, 3110, 3125, 3160, 3179, 3180, 3207, 3222, 3462
Zero-point energy: 5.926 eV
Entropy at 298.15 K (vibrations below 60 cm^-1 counted as 60): 507.8 J/(mol K)
Rotational constants (GHz): 0.662, 0.305, 0.236

27
C12H13BrO
H -0.2724 -2.0436 0.9548
O 3.0366 1.2271 -1.7045
H 0.5096 0.8458 -2.6563
H 2.9979 1.1831 0.8130
H -3.9843 -2.6971 -0.9356
H 3.9349 1.4379 -3.4854
C -0.4737 0.6520 -0.7625
C 0.9084 0.8359 1.1839
H -2.3500 -0.9739 2.9310
H -2.4455 0.3034 0.8396
C -3.1952 -2.5323 -0.2448
H 1.0185 0.8554 2.2605
H -1.1311 -2.9888 2.1599
C 2.9301 1.2673 -3.1145
H -1.4444 0.4991 -1.2160
C -2.2946 -2.3651 0.5390
C -1.5609 0.3736 1.4666
C 0.6378 0.8443 -1.5853
C -1.4421 -0.8665 2.3389
H -0.6069 -0.7475 3.0298
H 2.2790 2.0818 -3.4362
C -0.3582 0.6431 0.6193
Br -1.9352 1.9115 2.6398
C 1.8878 1.0312 -1.0077
C -1.2156 -2.1277 1.4969
H 2.5515 0.3231 -3.5091
C 2.0180 1.0271 0.3853

### C=C(C)[C@@H](O)/C=C/C=O, C7H10O2

Harmonic vibrations (cm^-1): 50, 55, 136, 148, 164, 180, 250, 305, 327, 334, 364, 484, 552, 583, 690, 745, 802, 870, 932, 958, 1005, 1013, 1024, 1040, 1074, 1114, 1162, 1207, 1268, 1312, 1322, 1327, 1408, 1416, 1423, 1458, 1484, 1503, 1693, 1703, 1752, 2914, 2997, 3042, 3107, 3137, 3142, 3145, 3216, 3232, 3839
Zero-point energy: 4.241 eV
Entropy at 298.15 K (vibrations below 60 cm^-1 counted as 60): 417.1 J/(mol K)
Rotational constants (GHz): 3.420, 0.747, 0.714

19
C7H10O2
O 0.3356 1.0887 1.5399
H 0.4369 -1.6092 1.6548
C -1.1580 -0.5982 0.6447
H -0.2145 1.0849 2.3263
H -0.8289 -2.6795 1.0285
O 3.5471 1.1578 -2.2676
C -2.4895 -0.6845 0.6629
C 0.3484 0.7458 -0.7974
H 2.2305 1.2273 0.0460
H -0.1831 0.5165 -1.7163
H -3.1105 0.1910 0.5282
C 2.3614 0.9551 -2.1298
H -2.9890 -1.6323 0.8089
H -1.2784 1.4975 0.3075
H 0.3535 -1.9422 -0.0616
H 1.7232 0.7206 -3.0024
C -0.4914 0.7453 0.4394
C -0.2538 -1.7786 0.8294
C 1.6605 0.9940 -0.8416